Distorted molecules: calculated positions (Å), displacements from the relaxed shape (Å), forces (eV/Å, ±0.009) and work on the way back, half of force times distance (eV); atoms in the order of the SMILES, hydrogens last

## CC(=O)OC1=C[C@H]1c1ccccc1

atom x y z dx dy dz Fx Fy Fz work
C1 1.018 0.209 4.292 -0.002 0.030 0.044 -2.064 -1.444 -2.280 0.070
C2 1.558 0.522 2.863 0.031 -0.022 -0.027 -4.756 -0.302 2.771 0.108
O3 2.642 0.616 2.490 -0.021 -0.029 -0.052 3.391 0.194 -1.041 0.011
O4 0.425 0.705 2.047 -0.033 -0.059 0.006 0.607 0.176 0.357 0.014
C5 0.758 1.088 0.817 -0.012 0.003 0.047 -0.903 -0.111 -1.630 0.033
C6 1.619 1.235 -0.126 -0.003 -0.086 0.040 1.675 1.126 -1.545 0.082
C7 0.139 1.423 -0.543 0.013 0.052 -0.017 -0.255 0.086 1.230 0.010
C8 -0.521 0.280 -1.327 -0.017 0.002 0.006 0.731 1.480 1.443 0.000
C9 -0.013 -0.026 -2.551 0.001 0.018 0.046 0.462 -2.227 -3.425 0.099
C10 -0.580 -1.114 -3.363 0.024 -0.060 -0.013 0.431 2.165 0.760 0.065
C11 -1.711 -1.776 -2.858 -0.016 -0.022 -0.014 2.298 1.150 0.040 0.031
C12 -2.134 -1.504 -1.583 0.056 -0.064 0.000 -2.083 1.005 2.730 0.090
C13 -1.554 -0.453 -0.772 0.044 -0.024 0.062 -0.997 -1.034 -1.683 0.062
H14 1.848 -0.032 4.873 -0.013 -0.033 -0.035 1.162 -0.119 1.257 0.028
H15 0.358 1.002 4.698 -0.042 0.018 0.063 0.680 -0.423 -0.369 0.030
H16 0.358 -0.763 4.188 -0.043 -0.051 0.011 1.227 1.927 0.197 0.074
H17 2.658 1.391 -0.564 0.033 -0.031 -0.035 -1.728 -0.489 0.997 0.038
H18 -0.303 2.474 -0.632 0.026 0.123 0.039 0.617 -1.510 -0.162 0.088
H19 0.870 0.499 -2.973 0.030 0.005 0.014 -0.787 -0.230 0.475 0.009
H20 -0.233 -1.271 -4.416 -0.021 0.024 -0.088 -0.225 0.039 1.279 0.053
H21 -2.123 -2.498 -3.477 0.029 0.042 -0.050 -1.112 -1.302 -0.733 0.025
H22 -3.104 -1.971 -1.187 -0.070 0.013 -0.004 1.703 0.475 -0.611 0.055
H23 -1.973 -0.077 0.159 0.009 0.109 0.011 -0.076 -0.630 -0.060 0.035

Sum of the work: 1.111 eV. Energy above the relaxed shape: 1.146 eV

## CC(=O)N[C@H]1C(=O)NC(=O)[C@H]1[C@@H]1CO1

atom x y z dx dy dz Fx Fy Fz work
C1 -2.847 -0.612 -1.371 0.000 0.016 -0.006 -0.963 -1.027 1.165 0.012
C2 -1.748 0.031 -0.622 -0.018 -0.018 -0.002 1.713 0.893 0.371 0.024
O3 -1.762 0.357 0.569 0.039 0.006 0.009 -0.464 -0.500 -1.027 0.015
N4 -0.591 0.254 -1.340 0.001 -0.032 -0.017 -0.243 0.779 2.493 0.034
C5 0.500 0.969 -0.691 -0.021 0.013 0.014 1.225 -1.418 -1.417 0.032
C6 0.076 2.201 0.011 0.016 -0.029 -0.010 -2.534 3.281 -0.499 0.065
O7 -0.615 3.125 -0.458 -0.022 0.003 -0.009 1.598 -2.081 0.829 0.024
N8 0.578 2.187 1.276 -0.004 -0.001 -0.022 0.689 -0.219 1.530 0.018
C9 1.191 0.982 1.640 0.005 -0.010 0.006 -0.441 0.408 0.029 0.003
O10 1.551 0.694 2.753 -0.023 0.003 0.021 -0.028 0.116 -0.298 0.003
C11 1.314 0.154 0.374 0.007 -0.008 0.012 -1.770 0.709 0.531 0.006
C12 0.883 -1.239 0.603 0.008 0.020 0.031 -0.580 -1.204 -0.244 0.018
C13 1.856 -2.304 0.850 -0.009 -0.007 0.016 1.087 1.041 -0.558 0.013
O14 1.275 -2.154 -0.450 -0.001 0.005 0.016 -0.150 0.200 0.181 -0.002
H15 -2.884 -1.677 -1.076 -0.011 -0.001 -0.006 -0.023 0.455 0.002 0.000
H16 -2.772 -0.602 -2.430 -0.041 -0.034 0.014 0.285 0.319 -0.858 0.017
H17 -3.783 -0.157 -1.051 0.003 0.011 0.018 0.008 -0.054 -0.093 0.001
H18 -0.521 0.047 -2.286 0.016 0.016 0.005 0.033 -0.358 -1.619 0.007
H19 1.200 1.296 -1.502 0.015 0.023 0.004 -0.614 -0.317 0.599 0.007
H20 0.390 2.870 2.017 0.042 -0.012 0.027 -0.086 -0.280 -0.861 0.012
H21 2.335 0.155 0.169 -0.031 0.005 0.072 1.800 -0.034 -0.743 0.055
H22 -0.140 -1.401 0.955 -0.006 0.002 0.022 0.400 0.185 -0.101 0.002
H23 2.929 -2.015 0.887 0.018 0.009 -0.008 -0.862 -0.396 0.140 0.010
H24 1.553 -3.186 1.359 -0.017 0.000 -0.016 -0.080 -0.496 0.447 0.003

Sum of the work: 0.379 eV. Energy above the relaxed shape: 0.381 eV

## CSC1=CCC1

atom x y z dx dy dz Fx Fy Fz work
C1 -0.487 0.135 -2.500 0.000 0.000 0.000 -0.008 -0.012 -0.019 0.000
S2 -1.327 -0.768 -1.192 0.000 0.000 0.000 -0.028 -0.010 0.012 0.000
C3 -0.336 -0.286 0.139 0.000 0.000 0.000 -0.301 0.029 0.162 0.000
C4 0.745 0.499 0.309 0.000 0.000 0.000 0.006 -0.034 0.106 0.000
C5 0.807 0.251 1.803 0.000 0.000 0.000 -0.142 0.120 0.113 0.000
C6 -0.447 -0.660 1.601 0.000 0.000 0.000 -2.935 1.312 1.469 0.000
H7 -1.019 -0.069 -3.425 0.000 0.000 0.000 0.007 0.002 0.015 0.000
H8 -0.510 1.202 -2.295 0.000 0.000 0.000 -0.003 0.014 0.003 0.000
H9 0.542 -0.205 -2.591 0.000 0.000 0.000 0.022 -0.002 -0.007 0.000
H10 1.351 1.089 -0.362 0.000 0.000 0.000 0.018 -0.040 -0.005 0.000
H11 0.630 1.121 2.434 0.000 0.000 0.000 0.009 -0.001 -0.005 0.000
H12 1.692 -0.278 2.158 0.000 0.000 0.000 -0.013 -0.007 0.014 0.000
H13 -1.622 -0.211 2.248 -0.271 0.104 0.149 3.654 -1.456 -2.014 0.721
H14 -0.289 -1.715 1.822 0.000 0.000 0.000 -0.286 0.085 0.157 0.000

Sum of the work: 0.721 eV. Energy above the relaxed shape: 0.980 eV

## N#CCC(O)(O)CN

atom x y z dx dy dz Fx Fy Fz work
N1 -2.109 2.732 0.956 0.035 -0.054 -0.005 -8.441 5.342 -0.183 0.291
C2 -1.186 2.158 0.985 0.002 0.022 0.021 8.421 -5.303 0.017 0.050
C3 0.010 1.308 0.891 0.002 0.007 -0.011 -1.894 0.953 -1.782 -0.011
C4 -0.308 0.129 -0.024 -0.078 0.053 -0.044 4.018 -3.121 3.359 0.313
O5 -0.694 0.445 -1.244 -0.030 -0.014 0.022 -0.517 0.593 -2.008 0.018
O6 -1.198 -0.701 0.663 -0.021 0.016 0.003 -0.623 -0.525 -0.388 -0.002
C7 1.042 -0.789 -0.168 -0.014 -0.083 0.040 -2.046 4.398 -4.321 0.255
N8 0.626 -1.992 -0.860 -0.067 -0.031 -0.008 2.217 -1.140 3.134 0.069
H9 0.244 1.024 1.846 -0.036 0.042 -0.060 0.717 -1.095 2.263 0.104
H10 0.797 1.906 0.503 -0.024 0.013 0.020 0.746 0.397 -0.512 0.011
H11 -1.573 0.766 -1.096 -0.009 -0.025 0.084 -1.103 0.502 -0.625 0.028
H12 -1.071 -1.591 0.251 -0.002 0.006 -0.015 -0.152 0.774 0.365 0.000
H13 1.463 -0.939 0.731 -0.039 -0.012 -0.031 1.219 -0.811 3.177 0.068
H14 1.740 -0.076 -0.783 -0.009 0.010 0.000 -0.802 -1.460 0.865 0.004
H15 1.479 -2.589 -0.796 0.031 0.040 0.009 -1.309 0.147 -0.448 0.019
H16 0.520 -1.724 -1.772 0.042 0.077 0.055 -0.451 0.350 -2.911 0.076

Sum of the work: 1.294 eV. Energy above the relaxed shape: 1.266 eV